Deprotonation enthalpies, calculated (isolated molecules, 298.15 K, machine-learned potential, ±0.5 kcal/mol)

CSCC=NO

| ion formed | atom | deprotonation enthalpy (kcal/mol) |
| --- | --- | --- |
| CSCC=N[O-] | O | 357.0 |

C[Si](C)(C)C(CC(F)(F)F)=NO

| ion formed | atom | deprotonation enthalpy (kcal/mol) |
| --- | --- | --- |
| C[Si](C)(C)C(CC(F)(F)F)=N[O-] | O | 347.7 |

C[Si](C)(C)C(CS(C)(=O)=O)=NO

| ion formed | atom | deprotonation enthalpy (kcal/mol) |
| --- | --- | --- |
| C[Si](C)(C)C(CS(C)(=O)=O)=N[O-] | O | 339.8 |
| C[Si](C)(C)C([CH-]S(C)(=O)=O)=NO | C | 346.3 |
| [CH2-]S(=O)(=O)CC(=NO)[Si](C)(C)C | C | 362.1 |

C[Si](C)(C)CC(C#N)=NO

| ion formed | atom | deprotonation enthalpy (kcal/mol) |
| --- | --- | --- |
| C[Si](C)(C)CC(C#N)=N[O-] | O | 339.5 |

Cc1ccc(CC(=NO)B(O)O)cc1

| ion formed | atom | deprotonation enthalpy (kcal/mol) |
| --- | --- | --- |
| Cc1ccc(CC(=NO)B([O-])O)cc1 | O | 343.8 |
| Cc1ccc(CC(=N[O-])B(O)O)cc1 | O | 346.1 |

Cc1ccc(CC=NO)cc1

| ion formed | atom | deprotonation enthalpy (kcal/mol) |
| --- | --- | --- |
| Cc1ccc(CC=N[O-])cc1 | O | 358.6 |

N#CC(Cc1ccc(C(F)(F)F)cc1)=NO

| ion formed | atom | deprotonation enthalpy (kcal/mol) |
| --- | --- | --- |
| N#CC(Cc1ccc(C(F)(F)F)cc1)=N[O-] | O | 330.0 |

N#CCC(C=O)=NO

| ion formed | atom | deprotonation enthalpy (kcal/mol) |
| --- | --- | --- |
| N#CCC(C=O)=N[O-] | O | 327.7 |
| N#C[CH-]C(C=O)=NO | C | 339.6 |